## Computed deprotonation enthalpies (gas phase, 298.15 K, ±2 kJ/mol)

### COC(=O)c1cccc(C(=O)NCCO)c1

ion formed: atom; deprotonation enthalpy (kJ/mol)
- COC(=O)c1cccc(C(=O)[N-]CCO)c1: N; 1427.1
- COC(=O)c1cccc(C(=O)NCC[O-])c1: O; 1524.3

### CN(C)c1ccc2ccc(CO)nc2c1

- CN(C)c1ccc2ccc(C[O-])nc2c1: O; 1548.9

### CN(CF)C(=O)CO

- CN(CF)C(=O)C[O-]: O; 1516.5
- CN(CF)C(=O)[CH-]O: C; 1535.6

### CC(=O)NC1CC(N)CCC1=O

- CC(=O)N[C-]1CC(N)CCC1=O: C; 1485.5
- CC(=O)NC1CC(N)C[CH-]C1=O: C; 1490.3
- CC(=O)[N-]C1CC(N)CCC1=O: N; 1498.3
- [CH2-]C(=O)NC1CC(N)CCC1=O: C; 1565.1
- CC(=O)NC1CC([NH-])CCC1=O: N; 1603.0

### Cn1cnc(C#N)c1N

- Cn1cnc(C#N)c1[NH-]: N; 1439.9

### NCc1cccc(NC(=O)Nc2ccccn2)c1

- NCc1cccc([N-]C(=O)Nc2ccccn2)c1: N; 1421.6
- NCc1cccc(NC(=O)[N-]c2ccccn2)c1: N; 1436.0
- [NH-]Cc1cccc(NC(=O)Nc2ccccn2)c1: N; 1619.0

### COCCN=C(CC(=O)O)OC

- COCCN=C(CC(=O)[O-])OC: O; 1403.8
- COCCN=C([CH-]C(=O)O)OC: C; 1440.1